# Conformers of COC(=O)[C@@H]1CCN[C@H]2CNCC[C@@H]21 (calculated, gas phase, atoms numbered as in the SMILES, hydrogens last, from a machine-learned potential, ±0.1 kcal/mol)

conformer: shape, relative energy (kcal/mol)
- 1: C1-O2-C3-O4 2°; O2-C3-C5-C6 -139°, 0.00
- 2: C1-O2-C3-O4 -2°; O2-C3-C5-C6 53°, 0.77
- 3: C1-O2-C3-O4 1°; O2-C3-C5-C6 -135°, 0.88
- 4: C1-O2-C3-O4 -1°; O2-C3-C5-C6 54°, 1.71